Relaxed molecules, calculated positions (Å). Atoms in the order of the SMILES, hydrogens last

Positions:
N1 -3.034 3.637 1.232
C2 -2.229 2.840 0.993
C3 -1.233 1.851 0.696
C4 -0.515 1.924 -0.498
C5 0.445 0.964 -0.781
C6 0.696 -0.076 0.115
C7 1.742 -1.087 -0.183
C8 1.531 -2.239 -0.833
C9 0.209 -2.646 -1.338
O10 0.028 -3.684 -1.937
C11 -0.024 -0.136 1.309
C12 -0.986 0.819 1.602
H13 -0.716 2.725 -1.194
H14 1.000 1.017 -1.708
H15 2.745 -0.856 0.157
H16 2.343 -2.930 -1.018
H17 -0.624 -1.953 -1.144
H18 0.167 -0.938 2.008
H19 -1.548 0.769 2.523

Bonds of each atom but hydrogen, with their lengths:
N1: C2 1.158
C2: N1 1.158, C3 1.435
C3: C2 1.435, C4 1.395, C12 1.395
C4: C3 1.395, C5 1.387, H13 1.080
C5: C4 1.387, C6 1.395, H14 1.082
C6: C5 1.395, C7 1.485, C11 1.396
C7: C6 1.485, C8 1.339, H15 1.084
C8: C7 1.339, C9 1.473, H16 1.082
C9: C8 1.473, O10 1.212, H17 1.101
O10: C9 1.212
C11: C6 1.396, C12 1.387, H18 1.081
C12: C3 1.395, C11 1.387, H19 1.080

Double bonds: C7=C8, C9=O10
Triple bond: N1#C2
Aromatic bonds: C3:C4, C3:C12, C4:C5, C5:C6, C6:C11, C11:C12

SMILES: N#Cc1ccc(/C=C\C=O)cc1

---

Positions:
N1 4.105 0.311 -0.207
C2 2.732 0.492 -0.040
C3 2.149 0.400 1.224
C4 0.790 0.634 1.392
C5 -0.022 0.969 0.312
C6 -1.507 1.178 0.473
C7 -2.264 0.058 -0.198
O8 -2.930 0.279 -1.222
C9 -2.157 -1.265 0.370
C10 -2.813 -2.284 -0.240
O11 -3.542 -2.161 -1.319
Cl12 -2.745 -3.885 0.370
C13 0.568 1.066 -0.949
C14 1.922 0.834 -1.126
H15 4.534 -0.274 0.491
H16 4.374 0.027 -1.134
H17 2.764 0.149 2.080
H18 0.360 0.556 2.382
H19 -1.831 2.113 0.020
H20 -1.765 1.193 1.533
H21 -1.560 -1.447 1.248
H22 -3.480 -1.181 -1.546
H23 -0.045 1.321 -1.804
H24 2.361 0.920 -2.112

Bonds of each atom but hydrogen, with their lengths:
N1: C2 1.395, H15 1.007, H16 1.006
C2: N1 1.395, C3 1.395, C14 1.397
C3: C2 1.395, C4 1.389, H17 1.083
C4: C3 1.389, C5 1.392, H18 1.082
C5: C4 1.392, C6 1.508, C13 1.396
C6: C5 1.508, C7 1.509, H19 1.088, H20 1.091
C7: C6 1.509, O8 1.241, C9 1.444
O8: C7 1.241
C9: C7 1.444, C10 1.357, H21 1.077
C10: C9 1.357, O11 1.308, Cl12 1.715
O11: C10 1.308, H22 1.008
Cl12: C10 1.715
C13: C5 1.396, C14 1.385, H23 1.083
C14: C2 1.397, C13 1.385, H24 1.083

Double bonds: C7=O8, C9=C10
Aromatic bonds: C2:C3, C2:C14, C3:C4, C4:C5, C5:C13, C13:C14

SMILES: Nc1ccc(CC(=O)/C=C(\O)Cl)cc1